## Electron affinities of radicals, calculated (gas phase, 298.15 K, from a machine-learned potential, ±0.5 kcal/mol)

{"radical": "[NH]c1cc(O)[nH]n1", "anion": "[NH-]c1cc(O)[nH]n1", "electron_affinity_kcal_per_mol": 30.3}
{"radical": "[NH]c1ccc(-c2cc(CCl)[nH]n2)cc1", "anion": "[NH-]c1ccc(-c2cc(CCl)[nH]n2)cc1", "electron_affinity_kcal_per_mol": 41.8}
{"radical": "O=C(O)[CH]c1cc(CCO)[nH]n1", "anion": "O=C(O)[CH-]c1cc(CCO)[nH]n1", "electron_affinity_kcal_per_mol": 44.0}
{"radical": "[NH]c1cc(Cl)n[nH]1", "anion": "[NH-]c1cc(Cl)n[nH]1", "electron_affinity_kcal_per_mol": 46.0}
{"radical": "O=C(O)[CH]c1cc(-c2ccc(F)cc2)[nH]n1", "anion": "O=C(O)[CH-]c1cc(-c2ccc(F)cc2)[nH]n1", "electron_affinity_kcal_per_mol": 47.2}
{"radical": "[NH]c1ccc(-c2ccn[nH]2)cc1", "anion": "[NH-]c1ccc(-c2ccn[nH]2)cc1", "electron_affinity_kcal_per_mol": 47.4}
{"radical": "Nc1cc([O])[nH]n1", "anion": "Nc1cc([O-])[nH]n1", "electron_affinity_kcal_per_mol": 47.5}
{"radical": "NC1=N[N]C(O)=C1", "anion": "Nc1cc(O)[n-]n1", "electron_affinity_kcal_per_mol": 48.8}
{"radical": "[NH]c1ccc(-c2cc(C=O)n[nH]2)cc1", "anion": "[NH-]c1ccc(-c2cc(C=O)n[nH]2)cc1", "electron_affinity_kcal_per_mol": 53.3}
{"radical": "[NH]c1ccc(-c2cc(OC(F)(F)F)n[nH]2)cc1", "anion": "[NH-]c1ccc(-c2cc(OC(F)(F)F)n[nH]2)cc1", "electron_affinity_kcal_per_mol": 53.9}
{"radical": "NC1=CC(Cl)=N[N]1", "anion": "Nc1cc(Cl)n[n-]1", "electron_affinity_kcal_per_mol": 59.6}
{"radical": "Nc1ccc(C2=CC=N[N]2)cc1", "anion": "Nc1ccc(-c2ccn[n-]2)cc1", "electron_affinity_kcal_per_mol": 61.8}
{"radical": "Nc1ccc(C2=N[N]C(CCl)=C2)cc1", "anion": "Nc1ccc(-c2cc(CCl)[n-]n2)cc1", "electron_affinity_kcal_per_mol": 68.4}
{"radical": "Nc1ccc(C2=CC(OC(F)(F)F)=N[N]2)cc1", "anion": "Nc1ccc(-c2cc(OC(F)(F)F)n[n-]2)cc1", "electron_affinity_kcal_per_mol": 70.4}
{"radical": "Nc1ccc(C2=CC(C=O)=N[N]2)cc1", "anion": "Nc1ccc(-c2cc(C=O)n[n-]2)cc1", "electron_affinity_kcal_per_mol": 75.4}
{"radical": "[O]C(=O)Cc1cc(CCO)[nH]n1", "anion": "O=C([O-])Cc1cc(CCO)[nH]n1", "electron_affinity_kcal_per_mol": 82.0}
{"radical": "[O]C(=O)Cc1cc(-c2ccc(F)cc2)[nH]n1", "anion": "O=C([O-])Cc1cc(-c2ccc(F)cc2)[nH]n1", "electron_affinity_kcal_per_mol": 82.6}
{"radical": "O=C(O)CC1=N[N]C(c2ccc(F)cc2)=C1", "anion": "O=C(O)Cc1cc(-c2ccc(F)cc2)[n-]n1", "electron_affinity_kcal_per_mol": 85.9}
{"radical": "O=C(O)CC1=N[N]C(CCO)=C1", "anion": "O=C(O)Cc1cc(CCO)[n-]n1", "electron_affinity_kcal_per_mol": 92.8}